Calculated reaction thermochemistry (gas phase, 298.15 K, machine-learned potential, ±0.8 kcal/mol)

| reaction | type | ΔH (kcal/mol) |
| --- | --- | --- |
| NCc1cccc(C(F)(F)F)c1-c1ccccc1 + chlorine (ClCl) → NCc1cccc(C(F)(F)F)c1-c1ccc(Cl)cc1 + hydrogen chloride (Cl) | chlorination of the aromatic ring | -29.1 |
| NCc1cccc(C(F)(F)F)c1-c1ccccc1 + nitric acid (O[N+](=O)[O-]) → NCc1cccc(C(F)(F)F)c1-c1ccccc1[N+](=O)[O-] + water (O) | nitration of the aromatic ring with nitric acid | -28.8 |
| NCc1cccc(C(F)(F)F)c1-c1ccccc1 + chlorine (ClCl) → NC(Cl)c1cccc(C(F)(F)F)c1-c1ccccc1 + hydrogen chloride (Cl) | chlorination of a saturated carbon | -33.4 |
| NCc1cccc(C(F)(F)F)c1-c1ccccc1 + nitric acid (O[N+](=O)[O-]) → NCc1ccc([N+](=O)[O-])c(C(F)(F)F)c1-c1ccccc1 + water (O) | nitration of the aromatic ring with nitric acid | -20.6 |
| NCc1cccc(C(F)(F)F)c1-c1ccccc1 + chlorine (ClCl) → NCc1cccc(C(F)(F)F)c1-c1ccccc1Cl + hydrogen chloride (Cl) | chlorination of the aromatic ring | -29.6 |
| NCc1cccc(C(F)(F)F)c1-c1ccccc1 + methane (C) → methylamine (CN) + Cc1cccc(C(F)(F)F)c1-c1ccccc1 | exchange of groups with methane | 4.0 |
| NCc1cccc(C(F)(F)F)c1-c1ccccc1 + methane (C) → Cc1cccc(CN)c1-c1ccccc1 + fluoroform (FC(F)F) | exchange of groups with methane | 3.7 |
| NCc1cccc(CN)c1C=O + nitric acid (O[N+](=O)[O-]) → NCc1cc([N+](=O)[O-])cc(CN)c1C=O + water (O) | nitration of the aromatic ring with nitric acid | -29.1 |
| NCc1cccc(CN)c1C=O + methane (C) → methylamine (CN) + Cc1cccc(CN)c1C=O | exchange of groups with methane | 4.5 |
| NCc1cccc(CN)c1C=O + water (O) → NCc1cccc(CN)c1C(O)O | hydration of the carbonyl group | -6.4 |
| NCc1cccc(CN)c1C=O + hydrogen ([H][H]) → NCc1cccc(CN)c1CO | hydrogenation of the C=O bond | -19.4 |
| NCc1cccc(CN)c1C=O + methanol (CO) → COC(O)c1c(CN)cccc1CN | addition of methanol to the carbonyl group | -11.1 |
| NCc1cccc(CN)c1C=O + hydrogen peroxide (OO) → NCc1cccc(CN)c1C(=O)O + water (O) | oxidation of the C(=O)-H group with hydrogen peroxide | -88.4 |
| NCc1cccc(CN)c1C=O + chlorine (ClCl) → NCc1cccc(C(N)Cl)c1C=O + hydrogen chloride (Cl) | chlorination of a saturated carbon | -32.0 |
| NCc1cccc(CN)c1C=O + chlorine (ClCl) → NCc1cc(Cl)cc(CN)c1C=O + hydrogen chloride (Cl) | chlorination of the aromatic ring | -29.5 |
| NCc1cccc(Cl)c1C1CC1 + chlorine (ClCl) → NCc1cccc(Cl)c1C1CC1Cl + hydrogen chloride (Cl) | chlorination of a saturated carbon | -29.6 |
| NCc1cccc(Cl)c1C1CC1 + nitric acid (O[N+](=O)[O-]) → NCc1c([N+](=O)[O-])ccc(Cl)c1C1CC1 + water (O) | nitration of the aromatic ring with nitric acid | -28.0 |
| NCc1cccc(Cl)c1C1CC1 + nitric acid (O[N+](=O)[O-]) → NCc1ccc([N+](=O)[O-])c(Cl)c1C1CC1 + water (O) | nitration of the aromatic ring with nitric acid | -23.9 |
| NCc1cccc(Cl)c1C1CC1 + methane (C) → methylamine (CN) + Cc1cccc(Cl)c1C1CC1 | exchange of groups with methane | 3.7 |
| NCc1cccc(Cl)c1C1CC1 + chlorine (ClCl) → NC(Cl)c1cccc(Cl)c1C1CC1 + hydrogen chloride (Cl) | chlorination of a saturated carbon | -34.2 |
| NCc1cccc(Cl)c1C1CC1 + chlorine (ClCl) → NCc1ccc(Cl)c(Cl)c1C1CC1 + hydrogen chloride (Cl) | chlorination of the aromatic ring | -27.1 |
| NCc1cccc(Cl)c1C1CC1 + hydrogen ([H][H]) → CCCc1c(Cl)cccc1CN | opening of the three-membered ring with hydrogen | -37.9 |
| NCc1cccc(Cl)c1C1CC1 + hydrogen ([H][H]) → CC(C)c1c(Cl)cccc1CN | opening of the three-membered ring with hydrogen | -35.3 |
| NCc1cccc(F)c1CN + methane (C) → methylamine (CN) + Cc1c(F)cccc1CN | exchange of groups with methane | 4.9 |
| NCc1cccc(F)c1CN + chlorine (ClCl) → NCc1cc(Cl)cc(F)c1CN + hydrogen chloride (Cl) | chlorination of the aromatic ring | -28.1 |
| NCc1cccc(F)c1CN + chlorine (ClCl) → NCc1c(F)ccc(Cl)c1CN + hydrogen chloride (Cl) | chlorination of the aromatic ring | -28.5 |
| NCc1cccc(F)c1CN + nitric acid (O[N+](=O)[O-]) → NCc1cc([N+](=O)[O-])cc(F)c1CN + water (O) | nitration of the aromatic ring with nitric acid | -29.1 |
| NCc1cccc(F)c1CN + methane (C) → methylamine (CN) + Cc1cccc(F)c1CN | exchange of groups with methane | 5.0 |
| NCc1cccc(F)c1CN + chlorine (ClCl) → NCc1cccc(F)c1C(N)Cl + hydrogen chloride (Cl) | chlorination of a saturated carbon | -31.8 |
| NCc1cccc(F)c1CN + nitric acid (O[N+](=O)[O-]) → NCc1c(F)ccc([N+](=O)[O-])c1CN + water (O) | nitration of the aromatic ring with nitric acid | -28.1 |
| NCc1cccc(F)c1CN + chlorine (ClCl) → NCc1c(F)cccc1C(N)Cl + hydrogen chloride (Cl) | chlorination of a saturated carbon | -32.8 |